Bond dissociation enthalpy by substituent (computed, gas phase, 298.15 K, from a machine-learned potential, ±2 kJ/mol)

| substituent | molecule | product | bond dissociation enthalpy (kJ/mol) |
| --- | --- | --- | --- |
| H | CCNC(=O)CN | [CH2]C + [NH]C(=O)CN | 406.5 |
| chloro | CCNC(=O)C(N)Cl | [CH2]C + [NH]C(=O)C(N)Cl | 406.8 |
| ethyl | CCNC(=O)C(N)CC | [CH2]C + CCC(N)C([NH])=O | 407.1 |
| bromo | CCNC(=O)C(N)Br | [CH2]C + [NH]C(=O)C(N)Br | 407.3 |
| phenoxy | CCNC(=O)C(N)Oc1ccccc1 | [CH2]C + [NH]C(=O)C(N)Oc1ccccc1 | 409.5 |
| methoxycarbonyl | CCNC(=O)C(N)C(=O)OC | [CH2]C + COC(=O)C(N)C([NH])=O | 414.9 |
| benzyl | CCNC(=O)C(N)Cc1ccccc1 | [CH2]C + [NH]C(=O)C(N)Cc1ccccc1 | 415.5 |
| carboxy | CCNC(=O)C(N)C(=O)O | [CH2]C + [NH]C(=O)C(N)C(=O)O | 417.3 |

| substituent | molecule | product | bond dissociation enthalpy (kJ/mol) |
| --- | --- | --- | --- |
| methylthio | CSCC(C)CS | CSC[CH]CS + [CH3] | 364.2 |
| hydroxymethyl | CC(CS)CCO | [CH3] + OCC[CH]CS | 364.7 |
| cyclopropyl | CC(CS)CC1CC1 | [CH3] + SC[CH]CC1CC1 | 366.2 |
| chloro | CC(CS)CCl | [CH3] + SC[CH]CCl | 367.4 |
| amino | CC(CN)CS | [CH3] + NC[CH]CS | 367.7 |
| phenyl | CC(CS)Cc1ccccc1 | [CH3] + SC[CH]Cc1ccccc1 | 368.8 |
| ethynyl | C#CCC(C)CS | C#CC[CH]CS + [CH3] | 371.9 |
| nitro | CC(CS)C[N+](=O)[O-] | [CH3] + O=[N+]([O-])C[CH]CS | 372.6 |